# Effects of one substituent, computed (gas phase, 298.15 K, from a machine-learned potential, ±0.5 kcal/mol)

## Deprotonation enthalpy

substituent	molecule	product	deprotonation enthalpy (kcal/mol)
nitro	CC(C)CC(N)C[N+](=O)[O-]	CC(C)CC(N)[CH-][N+](=O)[O-]	351.1
formyl	CC(C)CC(N)CC=O	CC(C)CC(N)[CH-]C=O	358.1
acetyl	CC(=O)CC(N)CC(C)C	CC(=O)[CH-]C(N)CC(C)C	361.2
methylsulfonyl	CC(C)CC(N)CS(C)(=O)=O	CC(C)CC(N)[CH-]S(C)(=O)=O	362.9
carboxy	CC(C)CC(N)CC(=O)O	CC(C)CC(N)[CH-]C(=O)O	363.7
methoxycarbonyl	COC(=O)CC(N)CC(C)C	COC(=O)[CH-]C(N)CC(C)C	366.2
cyano	CC(C)CC(N)CC#N	CC(C)CC(N)[CH-]C#N	369.8
carbamoyl	CC(C)CC(N)CC(N)=O	CC(C)CC(N)[CH-]C(N)=O	370.2

substituent	molecule	product	deprotonation enthalpy (kcal/mol)
nitro	C#Cc1cccc(S(=O)(=O)NC[N+](=O)[O-])c1	C#Cc1cccc(S(=O)(=O)N[CH-][N+](=O)[O-])c1	336.8
formyl	C#Cc1cccc(S(=O)(=O)NCC=O)c1	C#Cc1cccc(S(=O)(=O)N[CH-]C=O)c1	338.4
acetyl	C#Cc1cccc(S(=O)(=O)NCC(C)=O)c1	C#Cc1cccc(S(=O)(=O)N[CH-]C(C)=O)c1	343.2
carboxy	C#Cc1cccc(S(=O)(=O)NCC(=O)O)c1	C#Cc1cccc(S(=O)(=O)N[CH-]C(=O)O)c1	346.6
methylsulfonyl	C#Cc1cccc(S(=O)(=O)NCS(C)(=O)=O)c1	C#Cc1cccc(S(=O)(=O)N[CH-]S(C)(=O)=O)c1	348.8
methoxycarbonyl	C#Cc1cccc(S(=O)(=O)NCC(=O)OC)c1	C#Cc1cccc(S(=O)(=O)N[CH-]C(=O)OC)c1	350.0
cyano	C#Cc1cccc(S(=O)(=O)NCC#N)c1	C#Cc1cccc(S(=O)(=O)N[CH-]C#N)c1	350.5
carbamoyl	C#Cc1cccc(S(=O)(=O)NCC(N)=O)c1	C#Cc1cccc(S(=O)(=O)N[CH-]C(N)=O)c1	352.5

## Proton affinity

substituent	molecule	product	proton affinity (kcal/mol)
nitro	O=[N+]([O-])c1ccnc(CO)c1	O=[N+]([O-])c1cc[nH+]c(CO)c1	216.1
cyano	N#Cc1ccnc(CO)c1	N#Cc1cc[nH+]c(CO)c1	217.1
trifluoromethyl	OCc1cc(C(F)(F)F)ccn1	OCc1cc(C(F)(F)F)cc[nH+]1	220.0
methylsulfonyl	CS(=O)(=O)c1ccnc(CO)c1	CS(=O)(=O)c1cc[nH+]c(CO)c1	220.4
formyl	O=Cc1ccnc(CO)c1	O=Cc1cc[nH+]c(CO)c1	222.4
carboxy	O=C(O)c1ccnc(CO)c1	O=C(O)c1cc[nH+]c(CO)c1	223.9
fluoro	OCc1cc(F)ccn1	OCc1cc(F)cc[nH+]1	223.9
chloro	OCc1cc(Cl)ccn1	OCc1cc(Cl)cc[nH+]1	224.4
bromo	OCc1cc(Br)ccn1	OCc1cc(Br)cc[nH+]1	224.7
acetyl	CC(=O)c1ccnc(CO)c1	CC(=O)c1cc[nH+]c(CO)c1	225.2
carbamoyl	NC(=O)c1ccnc(CO)c1	NC(=O)c1cc[nH+]c(CO)c1	225.5
methoxycarbonyl	COC(=O)c1ccnc(CO)c1	COC(=O)c1cc[nH+]c(CO)c1	226.3
ethynyl	C#Cc1ccnc(CO)c1	C#Cc1cc[nH+]c(CO)c1	227.2
H	OCc1ccccn1 (2-hydroxymethylpyridine)	OCc1cccc[nH+]1	227.5
mercapto	OCc1cc(S)ccn1	OCc1cc(S)cc[nH+]1	229.3
acetoxy	CC(=O)Oc1ccnc(CO)c1	CC(=O)Oc1cc[nH+]c(CO)c1	230.5
hydroxy	OCc1cc(O)ccn1	OCc1cc(O)cc[nH+]1	230.6
vinyl	C=Cc1ccnc(CO)c1	C=Cc1cc[nH+]c(CO)c1	230.8
methyl	Cc1ccnc(CO)c1	Cc1cc[nH+]c(CO)c1	231.0
ethyl	CCc1ccnc(CO)c1	CCc1cc[nH+]c(CO)c1	231.7
hydroxymethyl	OCc1ccnc(CO)c1	OCc1cc[nH+]c(CO)c1	232.1
isopropyl	CC(C)c1ccnc(CO)c1	CC(C)c1cc[nH+]c(CO)c1	232.3
phenyl	OCc1cc(-c2ccccc2)ccn1	OCc1cc(-c2ccccc2)cc[nH+]1	232.5
methylthio	CSc1ccnc(CO)c1	CSc1cc[nH+]c(CO)c1	232.6
tert-butyl	CC(C)(C)c1ccnc(CO)c1	CC(C)(C)c1cc[nH+]c(CO)c1	232.9
aminomethyl	NCc1ccnc(CO)c1	NCc1cc[nH+]c(CO)c1	233.3
methoxy	COc1ccnc(CO)c1	COc1cc[nH+]c(CO)c1	233.3
benzyl	OCc1cc(Cc2ccccc2)ccn1	OCc1cc(Cc2ccccc2)cc[nH+]1	233.4
cyclopropyl	OCc1cc(C2CC2)ccn1	OCc1cc(C2CC2)cc[nH+]1	233.6
acetamido	CC(=O)Nc1ccnc(CO)c1	CC(=O)Nc1cc[nH+]c(CO)c1	234.4
amino	Nc1ccnc(CO)c1	Nc1cc[nH+]c(CO)c1	237.7
dimethylamino	CN(C)c1ccnc(CO)c1	CN(C)c1cc[nH+]c(CO)c1	242.3